**Calculated enthalpies of isomers (gas phase, 298.15 K, ±1.5 kJ/mol)**

C7H10N2O:

isomer: relative enthalpy (kJ/mol)
- c1nc2c([nH]1)CCCCO2: 0
- C=Cc1cn[nH]c1CCO: 72
- NNc1ccccc1CO: 67
- CNc1cccc(NO)c1: 132
- C=Cn1cncc1OCC: 87

C12H16N2O:

- C=C(CO/C=C\c1ccncc1)N(C)C: 0
- C=C(CO/C=C/c1ccncc1)N(C)C: 3